Conformers (calculated, isolated molecules, atoms numbered as in the SMILES, hydrogens last, machine-learned potential, ±0.4 kJ/mol):

CC[C@H](C=O)/C=C\N(C)C

conformer: shape | ΔE (kJ/mol)
1: C1-C2-C3-C4 -175°; C2-C3-C4-O5 120°; C2-C3-C6-C7 -135°; C6-C7-N8-C9 -60° | 0.0
2: C1-C2-C3-C4 -173°; C2-C3-C4-O5 -5°; C2-C3-C6-C7 -141°; C6-C7-N8-C9 8° | 0.9
3: C1-C2-C3-C4 -69°; C2-C3-C4-O5 -14°; C2-C3-C6-C7 -141°; C6-C7-N8-C9 150° | 1.8
4: C1-C2-C3-C4 -70°; C2-C3-C4-O5 -13°; C2-C3-C6-C7 -118°; C6-C7-N8-C9 -163° | 2.2
5: C1-C2-C3-C4 -172°; C2-C3-C4-O5 -4°; C2-C3-C6-C7 -135°; C6-C7-N8-C9 -156° | 2.7

CC[C@H](C=O)/C=C\OC(F)(F)F

1: C1-C2-C3-C4 -169°; C2-C3-C4-O5 -114°; C2-C3-C6-C7 -99°; C6-C7-O8-C9 164°; C7-O8-C9-F10 -60° | 0.0
2: C1-C2-C3-C4 -173°; C2-C3-C4-O5 -3°; C2-C3-C6-C7 -126°; C6-C7-O8-C9 170°; C7-O8-C9-F10 -179° | 0.9
3: C1-C2-C3-C4 66°; C2-C3-C4-O5 -122°; C2-C3-C6-C7 -79°; C6-C7-O8-C9 -171°; C7-O8-C9-F10 60° | 1.3
4: C1-C2-C3-C4 67°; C2-C3-C4-O5 -122°; C2-C3-C6-C7 -80°; C6-C7-O8-C9 -176°; C7-O8-C9-F10 -61° | 1.3
5: C1-C2-C3-C4 -70°; C2-C3-C4-O5 -11°; C2-C3-C6-C7 -136°; C6-C7-O8-C9 170°; C7-O8-C9-F10 -179° | 1.5

CC[C@H](C=O)/C=C\c1ccc(N)cc1

1: C1-C2-C3-C4 -64°; C2-C3-C4-O5 125°; C2-C3-C6-C7 -139°; C6-C7-C8-C9 -34°; C10-C11-N12-H26 157° | 0.0
2: C1-C2-C3-C4 -69°; C2-C3-C4-O5 -14°; C2-C3-C6-C7 -112°; C6-C7-C8-C9 -142°; C10-C11-N12-H26 -157° | 3.1
3: C1-C2-C3-C4 -172°; C2-C3-C4-O5 -5°; C2-C3-C6-C7 -131°; C6-C7-C8-C9 -135°; C10-C11-N12-H26 27° | 3.6
4: C1-C2-C3-C4 -166°; C2-C3-C4-O5 -124°; C2-C3-C6-C7 -116°; C6-C7-C8-C9 -49°; C10-C11-N12-H26 157° | 5.8

CC[C@H](C=O)/C=C/c1ccc(OC)cc1

1: C1-C2-C3-C4 -175°; C2-C3-C4-O5 -7°; C2-C3-C6-C7 -129°; C6-C7-C8-C9 -4°; C10-C11-O12-C13 179° | 0.0
2: C1-C2-C3-C4 -174°; C2-C3-C4-O5 -8°; C2-C3-C6-C7 -128°; C6-C7-C8-C9 -168°; C10-C11-O12-C13 180° | 0.5
3: C1-C2-C3-C4 -70°; C2-C3-C4-O5 -15°; C2-C3-C6-C7 -128°; C6-C7-C8-C9 -172°; C10-C11-O12-C13 0° | 0.6
4: C1-C2-C3-C4 -69°; C2-C3-C4-O5 -16°; C2-C3-C6-C7 -130°; C6-C7-C8-C9 -168°; C10-C11-O12-C13 179° | 1.2

CC/C=C\[C@H](C=O)C(=O)O

1: C1-C2-C3-C4 -105°; C3-C4-C5-C6 -87°; C4-C5-C6-O7 111°; C4-C5-C8-O9 51°; C5-C8-O10-H20 -179° | 0.0
2: C1-C2-C3-C4 117°; C3-C4-C5-C6 -88°; C4-C5-C6-O7 -117°; C4-C5-C8-O9 22°; C5-C8-O10-H20 -176° | 0.8
3: C1-C2-C3-C4 -105°; C3-C4-C5-C6 -135°; C4-C5-C6-O7 -99°; C4-C5-C8-O9 -82°; C5-C8-O10-H20 10°; hydrogen bond O10-H···O7 1.78 Å | 2.3
4: C1-C2-C3-C4 -116°; C3-C4-C5-C6 -146°; C4-C5-C6-O7 13°; C4-C5-C8-O9 99°; C5-C8-O10-H20 178° | 3.0
5: C1-C2-C3-C4 111°; C3-C4-C5-C6 -119°; C4-C5-C6-O7 -95°; C4-C5-C8-O9 -87°; C5-C8-O10-H20 12°; hydrogen bond O10-H···O7 1.79 Å | 4.7

CC/C=C\[C@H](C=O)C(=O)OC

1: C1-C2-C3-C4 -107°; C3-C4-C5-C6 -88°; C4-C5-C6-O7 112°; C4-C5-C8-O9 54°; C5-C8-O10-C11 -179° | 0.0
2: C1-C2-C3-C4 -118°; C3-C4-C5-C6 -89°; C4-C5-C6-O7 -120°; C4-C5-C8-O9 25°; C5-C8-O10-C11 -175° | 0.7
3: C1-C2-C3-C4 117°; C3-C4-C5-C6 -88°; C4-C5-C6-O7 -120°; C4-C5-C8-O9 24°; C5-C8-O10-C11 -175° | 0.8
4: C1-C2-C3-C4 -101°; C3-C4-C5-C6 -111°; C4-C5-C6-O7 113°; C4-C5-C8-O9 68°; C5-C8-O10-C11 178° | 1.0
5: C1-C2-C3-C4 -113°; C3-C4-C5-C6 -109°; C4-C5-C6-O7 -123°; C4-C5-C8-O9 -138°; C5-C8-O10-C11 176° | 3.7